Reaction enthalpies from bond strengths (calculated, gas phase, 298.15 K, bond dissociation enthalpies in kJ/mol, ±2 kJ/mol)

FC=CC=Cc1ccc(Cl)cc1 + F → Fc1ccc(Cl)cc1 + C=CC=CF
Broken: C-C in FC=CC=Cc1ccc(Cl)cc1 496.7, F-H in F 570.3
Formed: C-F in Fc1ccc(Cl)cc1 528.8, C-H in C=CC=CF 467.8
ΔH = 1067.0 - 996.6 = 70.4 kJ/mol